## Calculated isomers (gas phase, 298.15 K)

### C13H18FN5OS (±4 kJ/mol)

isomer	relative enthalpy (kJ/mol)
CSc1cnc(F)c(/N=N/[C@@H]2CC[C@H]3NCO[C@H]3CC2)n1	134
N[C@]12CCN[C@H]1C[C@H](F)[C@@H](NC(=O)c1cccnn1)CS2	0

### C15H14N4O2S (±4 kJ/mol)

isomer	relative enthalpy (kJ/mol)
Cc1cnnc(OCc2cnnc3c4c(oc23)CCCS4)c1	234
O=S(=O)(Nc1cncc2n[nH]cc12)C1Cc2ccccc2C1	63
CN(c1ccc2ccc(S(N)(=O)=O)cc2c1)c1ccncn1	0

### C6H7ClF2 (±0.8 kJ/mol)

isomer	relative enthalpy (kJ/mol)
C=C(/C=C\CCl)C(F)F	7
C=C(/C=C/CCl)C(F)F	0

### C11H22N2O2S2 (±3 kJ/mol)

isomer	relative enthalpy (kJ/mol)
CN(C)[C@H]1CC[C@@H]2SCCCC[C@@]21S(N)(=O)=O	36
CC(C)[C@]12CCN[C@H]1CSCC[C@@H]2S(N)(=O)=O	35
CN(C)[C@H]1CCCC[C@H]2[C@@H]1SC[C@@H]2S(N)(=O)=O	20
O=S(=O)(N[C@H]1CCCCS1)[C@@H]1CCCCNC1	17
CC(C)[C@H]1NCC[C@@H]1S(=O)(=O)N[C@H]1CCCS1	0

### C6H10ClNO2 (±0.8 kJ/mol)

isomer	relative enthalpy (kJ/mol)
NC[C@H](O)/C=C\C(=O)CCl	5
NC[C@H](O)/C=C/C(=O)CCl	0

### C12H15ClN2O2S (±1.2 kJ/mol)

isomer	relative enthalpy (kJ/mol)
COc1ccccc1C(=O)[C@H]1[C@@H](Cl)NCN[C@H]1S	24
COc1ccccc1C(=O)[C@@H]1[C@@H](Cl)NCN[C@H]1S	16
COc1ccccc1C(=O)[C@H]1[C@@H](S)NCN[C@@H]1Cl	15
COc1ccccc1C(=O)[C@H]1[C@H](S)NCN[C@H]1Cl	0

### C12H21FN4O3 (±4 kJ/mol)

isomer	relative enthalpy (kJ/mol)
CNc1nc([C@](C)(CF)C/C=N/O)c(COC)n1CO	40
C[C@H](OCc1nn(C)nc1OCF)[C@@H]1CCNC[C@@H]1O	0

### C12H11NO3 (±1.1 kJ/mol)

isomer	relative enthalpy (kJ/mol)
O=C/C=C(/c1ccc([N+](=O)[O-])cc1)C1CC1	6
O=C/C=C(\c1ccc([N+](=O)[O-])cc1)C1CC1	0